**Bond dissociation enthalpy by substituent, computed (gas phase, 298.15 K, ±0.6 kcal/mol)**

substituent: molecule; product; bond dissociation enthalpy (kcal/mol)
allyl: C=CCCC(=O)N(C)Cc1ccc(F)cc1; C=CCCC(=O)N(C)[CH]c1ccc(F)cc1 + [H]; 85.8
silyl: CN(Cc1ccc(F)cc1)C(=O)C[SiH3]; CN([CH]c1ccc(F)cc1)C(=O)C[SiH3] + [H]; 85.9
2-furyl: CN(Cc1ccc(F)cc1)C(=O)Cc1ccco1; CN([CH]c1ccc(F)cc1)C(=O)Cc1ccco1 + [H]; 86.4
fluoro: CN(Cc1ccc(F)cc1)C(=O)CF; CN([CH]c1ccc(F)cc1)C(=O)CF + [H]; 87.4
methylthio: CSCC(=O)N(C)Cc1ccc(F)cc1; CSCC(=O)N(C)[CH]c1ccc(F)cc1 + [H]; 87.5